**Calculated isomers (gas phase, 298.15 K)**

C10H13BO3 (±0.6 kcal/mol):

{"isomer": "CC(=O)C[C@H](B(O)O)c1ccccc1", "delta_h_relative_to_the_lowest_isomer_listed_kcal_per_mol": 0.0}
{"isomer": "Cc1ccc([C@H](C=O)CB(O)O)cc1", "delta_h_relative_to_the_lowest_isomer_listed_kcal_per_mol": 5.5}
{"isomer": "O=CC[C@H](Cc1ccccc1)B(O)O", "delta_h_relative_to_the_lowest_isomer_listed_kcal_per_mol": 9.1}

C5H13NOSi (±0.18 kcal/mol):

{"isomer": "CN(/C=C/[SiH3])CCO", "delta_h_relative_to_the_lowest_isomer_listed_kcal_per_mol": 0.0}
{"isomer": "CN(/C=C\\[SiH3])CCO", "delta_h_relative_to_the_lowest_isomer_listed_kcal_per_mol": 4.0}

C6H7F3O3 (±0.2 kcal/mol):

{"isomer": "CC(=O)O/C=C/COC(F)(F)F", "delta_h_relative_to_the_lowest_isomer_listed_kcal_per_mol": 0.0}
{"isomer": "CC(=O)O/C=C\\COC(F)(F)F", "delta_h_relative_to_the_lowest_isomer_listed_kcal_per_mol": 0.2}

C10H13F3O (±0.2 kcal/mol):

{"isomer": "C=C[C@H](OC/C=C/C(F)(F)F)C1CC1", "delta_h_relative_to_the_lowest_isomer_listed_kcal_per_mol": 0.0}
{"isomer": "C=C[C@H](OC/C=C\\C(F)(F)F)C1CC1", "delta_h_relative_to_the_lowest_isomer_listed_kcal_per_mol": 3.1}